Bond dissociation enthalpies (calculated, gas phase, 298.15 K, ±0.5 kcal/mol)

C1=CC1c1ccccc1:

bond: radicals formed, bond dissociation enthalpy (kcal/mol)
- C-H: [c]1ccc(C2C=C2)cc1 + [H], 112.7
- C-H: [c]1ccccc1C1C=C1 + [H], 112.6
- C-H: [c]1cccc(C2C=C2)c1 + [H], 112.3
- C-H: [C]1=CC1c1ccccc1 + [H], 103.4
- C-C: [CH]1C=C1 + [c]1ccccc1, 102.7
- C-H: C1=C[C]1c1ccccc1 + [H], 90.5

C1=CC1c1ccco1:

- C-H: [c]1ccoc1C1C=C1 + [H], 120.1
- C-H: [c]1ccc(C2C=C2)o1 + [H], 119.8
- C-H: [c]1coc(C2C=C2)c1 + [H], 119.5
- C-C: [CH]1C=C1 + [c]1ccco1, 113.8
- C-H: [C]1=CC1c1ccco1 + [H], 105.4
- C-H: C1=C[C]1c1ccco1 + [H], 93.2

C=C(C)C1=CC1:

- C-C: C=[C]C + [C]1=CC1, 114.1
- C-H: [CH]=C(C)C1=CC1 + [H], 113.1
- C-H: C=C(C)C1=[C]C1 + [H], 109.0
- C-H: C=C(C)C1=C[CH]1 + [H], 98.8
- C-C: C=[C]C1=CC1 + [CH3], 90.8
- C-H: [CH2]C(=C)C1=CC1 + [H], 90.0

C=C(C)C1=CC1CO:

- C-H: [CH]=C(C)C1=CC1CO + [H], 113.2
- C-C: C=[C]C + OCC1[C]=C1, 112.9
- C-H: C=C(C)C1=[C]C1CO + [H], 108.5
- O-H: C=C(C)C1=CC1C[O] + [H], 104.4
- C-H: C=C(C)C1=C[C]1CO + [H], 98.0
- C-H: C=C(C)C1=CC1[CH]O + [H], 93.4
- C-C: C=[C]C1=CC1CO + [CH3], 90.6
- C-O: [CH2]C1C=C1C(=C)C + [OH], 90.3
- C-H: [CH2]C(=C)C1=CC1CO + [H], 90.0
- C-C: C=C(C)C1=C[CH]1 + [CH2]O, 86.4

C=C(C)C1=CC1F:

- C-F: C=C(C)C1=C[CH]1 + [F], 117.4
- C-C: C=[C]C + FC1[C]=C1, 113.7
- C-H: [CH]=C(C)C1=CC1F + [H], 113.2
- C-H: C=C(C)C1=[C]C1F + [H], 109.2
- C-H: C=C(C)C1=C[C]1F + [H], 104.2
- C-C: C=[C]C1=CC1F + [CH3], 94.4
- C-H: [CH2]C(=C)C1=CC1F + [H], 89.7

C=C(C)C1C=C1C(F)F:

- C-H: [CH]=C(C)C1C=C1C(F)F + [H], 112.7
- C-H: C=C(C)C1[C]=C1C(F)F + [H], 107.5
- C-F: C=C(C)C1C=C1[CH]F + [F], 102.8
- C-C: C=[C]C + FC(F)C1=C[CH]1, 100.8
- C-C: C=[C]C1C=C1C(F)F + [CH3], 99.3
- C-C: C=C(C)C1[C]=C1 + F[CH]F, 97.0
- C-H: C=C(C)[C]1C=C1C(F)F + [H], 92.2
- C-H: C=C(C)C1C=C1[C](F)F + [H], 88.9
- C-H: [CH2]C(=C)C1C=C1C(F)F + [H], 87.7

C=C(C)C1C=C1CN:

- C-H: [CH]=C(C)C1C=C1CN + [H], 112.5
- C-H: C=C(C)C1[C]=C1CN + [H], 105.6
- N-H: C=C(C)C1C=C1C[NH] + [H], 101.2
- C-C: C=[C]C + NCC1=C[CH]1, 99.7
- C-C: C=[C]C1C=C1CN + [CH3], 98.9
- C-H: C=C(C)[C]1C=C1CN + [H], 90.0
- C-C: C=C(C)C1[C]=C1 + [CH2]N, 90.0
- C-H: [CH2]C(=C)C1C=C1CN + [H], 88.0
- C-H: C=C(C)C1C=C1[CH]N + [H], 77.8
- C-N: [CH2]C1=CC1C(=C)C + [NH2], 71.1